Bond dissociation enthalpies, calculated (gas phase, 298.15 K, machine-learned potential, ±0.5 kcal/mol)

**N=CC[N+](=O)[O-]**

bond,radicals formed,bond dissociation enthalpy (kcal/mol)
C-H,N=[C]C[N+](=O)[O-] + [H] (hydrogen atom),97.8
N-H,[N]=CC[N+](=O)[O-] + [H] (hydrogen atom),91.8
C-H,N=C[CH][N+](=O)[O-] + [H] (hydrogen atom),89.4
C-C,[CH]=N + [CH2][N+](=O)[O-],86.8
C-N,[CH2]C=N + O=[N+][O-],48.1

**FCCC#CC1CO1**

bond,radicals formed,bond dissociation enthalpy (kcal/mol)
C-C,[C]#CCCF + [CH]1CO1,128.4
C-C,[CH2]CF + [C]#CC1CO1,125.9
C-F,[F] (fluorine atom) + [CH2]CC#CC1CO1,113.5
C-H,FCCC#CC1[CH]O1 + [H] (hydrogen atom),103.8
C-H,F[CH]CC#CC1CO1 + [H] (hydrogen atom),100.7
C-H,FCCC#C[C]1CO1 + [H] (hydrogen atom),97.4
C-H,FC[CH]C#CC1CO1 + [H] (hydrogen atom),89.7
C-C,[CH2]F + [CH2]C#CC1CO1,80.0

**CC(=O)c1cscc1C**

bond,radicals formed,bond dissociation enthalpy (kcal/mol)
C-H,CC(=O)c1cs[c]c1C + [H] (hydrogen atom),117.9
C-H,CC(=O)c1[c]scc1C + [H] (hydrogen atom),116.9
C-C,CC(=O)c1[c]csc1 + [CH3] (methyl radical),106.2
C-C,C[C]=O (acetyl radical) + Cc1[c]csc1,100.9
C-H,[CH2]C(=O)c1cscc1C + [H] (hydrogen atom),97.0
C-H,[CH2]c1cscc1C(C)=O + [H] (hydrogen atom),90.9
C-C,[CH3] (methyl radical) + Cc1cscc1[C]=O,84.4